Relaxed molecules: calculated positions (Å); atoms in the order of the SMILES, hydrogens last

atom x y z
O1 -0.891 2.046 -0.839
C2 -0.612 1.896 0.499
O3 -1.415 2.727 1.213
Br4 1.325 2.437 0.777
C5 -0.793 0.482 1.035
C6 -0.060 -0.563 0.246
C7 1.180 -1.049 0.650
C8 1.820 -2.003 -0.132
N9 1.318 -2.494 -1.267
C10 0.125 -2.030 -1.646
C11 -0.597 -1.079 -0.932
H12 -0.261 1.524 -1.349
H13 -1.377 3.599 0.804
H14 -0.485 0.476 2.078
H15 -1.868 0.300 0.991
H16 1.646 -0.685 1.554
H17 2.785 -2.390 0.167
H18 -0.276 -2.441 -2.564
H19 -1.566 -0.756 -1.286

SMILES: OC(O)(Br)Cc1ccncc1

---

atom x y z
F1 1.156 -1.102 -1.634
C2 1.009 -1.655 -0.392
F3 2.137 -2.383 -0.162
C4 0.871 -0.592 0.658
C5 1.873 0.577 0.517
C6 0.745 1.449 -0.080
C7 -0.290 0.417 0.427
C8 -1.410 0.030 -0.484
C9 -2.795 0.385 -0.184
O10 -2.321 -0.945 0.044
H11 0.164 -2.341 -0.435
H12 0.852 -1.102 1.620
H13 2.206 0.934 1.489
H14 2.741 0.394 -0.111
H15 0.786 1.471 -1.166
H16 0.645 2.464 0.296
H17 -0.704 0.708 1.392
H18 -1.146 -0.142 -1.522
H19 -3.007 0.951 0.715
H20 -3.513 0.480 -0.989

SMILES: FC(F)[C@H]1CC[C@H]1[C@@H]1CO1